Computed heats of reaction (isolated molecules, 298.15 K, from a machine-learned potential, ±0.6 kcal/mol)

| reaction | reaction enthalpy (kcal/mol) | Gibbs energy of reaction (kcal/mol) |
| --- | --- | --- |
| SC1CSCS1 + chlorine (ClCl) → SC1(Cl)CSCS1 + hydrogen chloride (Cl) | -26.4 | -25.3 |
| [SiH3]C1CSCS1 + hydrogen peroxide (OO) → O=S1CSC([SiH3])C1 + water (O) | -52.6 | -51.0 |
| c1ccc(CC2CSCS2)cc1 + hydrogen peroxide (OO) → O=S1CSC(Cc2ccccc2)C1 + water (O) | -52.1 | -50.5 |
| c1coc(C2CSCS2)c1 + chlorine (ClCl) → Clc1ccoc1C1CSCS1 + hydrogen chloride (Cl) | -26.0 | -25.6 |